Calculated conformers of COC(=O)N1CCO[C@H](NC(C)=O)C1 (isolated molecules, atoms numbered as in the SMILES, hydrogens last, from a machine-learned potential, ±0.4 kJ/mol)

{"conformer": "1", "shape": "C1-O2-C3-O4 -2°; O2-C3-N5-C6 171°; O8-C9-N10-C11 156°; C9-N10-C11-C12 -175°", "relative_energy_kj_per_mol": 0.0}
{"conformer": "2", "shape": "C1-O2-C3-O4 -3°; O2-C3-N5-C6 174°; O8-C9-N10-C11 158°; C9-N10-C11-C12 -174°", "relative_energy_kj_per_mol": 0.1}
{"conformer": "3", "shape": "C1-O2-C3-O4 2°; O2-C3-N5-C6 -14°; O8-C9-N10-C11 147°; C9-N10-C11-C12 -176°", "relative_energy_kj_per_mol": 2.8}
{"conformer": "4", "shape": "C1-O2-C3-O4 -1°; O2-C3-N5-C6 171°; O8-C9-N10-C11 73°; C9-N10-C11-C12 17°", "relative_energy_kj_per_mol": 2.9}
{"conformer": "5", "shape": "C1-O2-C3-O4 0°; O2-C3-N5-C6 169°; O8-C9-N10-C11 165°; C9-N10-C11-C12 -174°", "relative_energy_kj_per_mol": 3.8}